## Conformers (computed, isolated molecules, atoms numbered as in the SMILES, hydrogens last, machine-learned potential, ±0.004 eV)

### C=C(C)C/C(=N\O)c1ccc(C)cc1

{"conformer": "1", "shape": "C1-C2-C4-C5 -4°; C2-C4-C5-N6 90°; C5-N6-O7-H22 180°; C4-C5-C8-C9 21°", "delta_e_ev": 0.000}
{"conformer": "2", "shape": "C1-C2-C4-C5 -3°; C2-C4-C5-N6 89°; C5-N6-O7-H22 180°; C4-C5-C8-C9 -158°", "delta_e_ev": 0.002}
{"conformer": "3", "shape": "C1-C2-C4-C5 128°; C2-C4-C5-N6 95°; C5-N6-O7-H22 178°; C4-C5-C8-C9 16°", "delta_e_ev": 0.003}
{"conformer": "4", "shape": "C1-C2-C4-C5 118°; C2-C4-C5-N6 105°; C5-N6-O7-H22 177°; C4-C5-C8-C9 -27°", "delta_e_ev": 0.022}

### C=C(C)C/C(=N/O)c1cccs1

{"conformer": "1", "shape": "C1-C2-C4-C5 130°; C2-C4-C5-N6 108°; C5-N6-O7-H20 -178°; C4-C5-C8-C9 170°", "delta_e_ev": 0.000}
{"conformer": "2", "shape": "C1-C2-C4-C5 21°; C2-C4-C5-N6 -106°; C5-N6-O7-H20 178°; C4-C5-C8-C9 -170°", "delta_e_ev": 0.016}

### C=C(C)C/C(=N\O)c1cccs1

{"conformer": "1", "shape": "C1-C2-C4-C5 126°; C2-C4-C5-N6 101°; C5-N6-O7-H20 178°; C4-C5-C8-C9 2°", "delta_e_ev": 0.000}
{"conformer": "2", "shape": "C1-C2-C4-C5 3°; C2-C4-C5-N6 -92°; C5-N6-O7-H20 -179°; C4-C5-C8-C9 -5°", "delta_e_ev": 0.016}
{"conformer": "3", "shape": "C1-C2-C4-C5 117°; C2-C4-C5-N6 98°; C5-N6-O7-H20 177°; C4-C5-C8-C9 166°", "delta_e_ev": 0.064}
{"conformer": "4", "shape": "C1-C2-C4-C5 -7°; C2-C4-C5-N6 91°; C5-N6-O7-H20 179°; C4-C5-C8-C9 -180°", "delta_e_ev": 0.077}